Computed positions (Å) and forces (eV/Å, ±0.009), distorted molecules. Atoms in the order of the SMILES, hydrogens last

O=[N+]([O-])[C@H]1C[C@H]1/C=C/F

Energy above the relaxed shape: 8.317 eV

atom	x (Å)	y (Å)	z (Å)	Fx (eV/Å)	Fy (eV/Å)	Fz (eV/Å)
O1	-0.766	0.388	2.335	-15.417	-10.910	24.669
N2	-0.164	0.724	1.591	1.585	5.995	-22.100
O3	0.809	1.207	1.472	15.716	5.433	1.640
C4	-0.866	0.882	0.352	-5.526	-2.823	-3.797
C5	-0.226	1.346	-0.823	-1.506	2.186	-3.556
C6	-0.327	-0.206	-0.877	-7.425	10.261	2.195
C7	0.697	-0.916	-0.680	11.600	-0.920	-5.652
C8	0.927	-1.921	-0.008	-5.954	-3.954	9.916
F9	1.834	-2.685	0.442	3.410	-1.326	-1.152
H10	-2.084	0.922	0.387	3.339	-0.136	0.379
H11	-1.022	1.986	-1.514	2.307	-1.897	1.488
H12	0.729	1.860	-0.749	-0.090	-0.411	-0.036
H13	-1.083	-0.485	-1.459	-3.026	-1.271	-2.056
H14	1.534	-0.693	-1.446	-0.584	-0.205	0.950
H15	0.050	-2.018	0.956	1.571	-0.021	-2.888

C=C[C@](O)(C#N)CBr

Energy above the relaxed shape: 4.948 eV

atom	x (Å)	y (Å)	z (Å)	Fx (eV/Å)	Fy (eV/Å)	Fz (eV/Å)
C1	1.004	-0.539	-1.870	-2.086	1.078	-2.791
C2	-0.086	-0.278	-1.255	-0.318	-0.178	5.559
C3	-0.211	-0.230	0.399	0.136	1.639	-3.314
O4	0.941	-0.678	0.869	6.368	-0.466	1.850
C5	-1.043	-1.262	0.943	-11.563	-3.814	1.610
N6	-2.137	-1.881	1.242	8.153	4.010	-1.868
C7	-0.502	1.409	0.783	2.759	-4.427	-8.747
Br8	-0.542	1.397	2.409	0.224	1.091	11.809
H9	1.211	-0.363	-2.874	-0.876	0.194	-2.074
H10	1.860	-0.739	-1.501	5.353	-1.747	3.709
H11	-0.948	0.048	-1.643	-2.986	0.993	-1.860
H12	1.295	-0.543	1.801	-1.702	0.291	-1.645
H13	-1.471	1.472	0.492	-2.419	1.285	-2.159
H14	0.357	1.916	0.305	-1.046	0.051	-0.077

Nc1cc(C2CCC2)no1

Energy above the relaxed shape: 0.247 eV

atom	x (Å)	y (Å)	z (Å)	Fx (eV/Å)	Fy (eV/Å)	Fz (eV/Å)
N1	-2.822	2.697	0.368	0.645	-1.241	-1.132
C2	-1.705	1.980	-0.043	-1.459	0.975	0.965
C3	-1.141	0.843	0.387	1.490	-0.391	-1.028
C4	-0.027	0.694	-0.502	-0.497	0.902	-0.765
C5	0.947	-0.383	-0.597	1.127	-1.765	0.267
C6	1.732	-0.819	0.686	-0.800	-0.084	0.007
C7	1.606	-2.279	0.249	0.935	-1.172	0.358
C8	0.452	-1.896	-0.651	-0.520	0.700	-1.198
N9	0.036	1.676	-1.388	-0.195	-0.500	0.685
O10	-1.060	2.498	-1.050	0.547	0.797	-1.234
H11	-3.056	2.529	1.300	-0.443	-0.141	1.363
H12	-2.829	3.650	0.116	0.108	0.873	-0.267
H13	-1.384	0.179	1.151	-0.580	-0.668	1.069
H14	1.685	-0.237	-1.407	-0.586	0.230	0.270
H15	2.688	-0.394	0.885	0.749	0.303	-0.082
H16	1.120	-0.669	1.571	-0.173	0.132	0.099
H17	2.477	-2.669	-0.322	-0.489	0.454	0.319
H18	1.396	-3.013	1.049	0.084	0.346	-0.391
H19	0.389	-2.338	-1.668	0.033	0.217	0.698
H20	-0.515	-2.004	-0.157	0.022	0.033	-0.007

CS[C@H](CCN)OC(C)=O

Energy above the relaxed shape: 0.593 eV

atom	x (Å)	y (Å)	z (Å)	Fx (eV/Å)	Fy (eV/Å)	Fz (eV/Å)
C1	0.507	-2.261	-2.104	0.019	-0.017	0.023
S2	-0.905	-1.143	-2.095	-0.013	0.027	0.014
C3	-0.444	-0.013	-0.778	-0.035	0.031	-0.040
C4	0.900	0.668	-0.952	0.010	-0.021	0.030
C5	1.176	1.733	0.113	-0.022	-0.025	0.014
N6	0.251	2.853	0.163	-0.003	0.011	0.004
O7	-0.436	-0.725	0.477	-0.069	-0.262	0.580
C8	-1.207	-0.231	1.467	-0.572	0.132	1.217
C9	-1.220	-1.066	2.767	5.553	-4.331	-7.185
O10	-1.845	0.788	1.381	-0.008	0.203	-0.299
H11	0.237	-3.086	-2.758	-0.005	-0.004	-0.008
H12	1.401	-1.780	-2.493	0.001	-0.001	-0.001
H13	0.689	-2.648	-1.104	0.000	0.007	-0.011
H14	-1.248	0.721	-0.753	0.006	-0.009	0.006
H15	0.916	1.126	-1.943	-0.004	0.000	-0.008
H16	1.690	-0.086	-0.921	-0.010	0.016	-0.001
H17	2.180	2.122	-0.053	0.016	0.008	-0.003
H18	1.188	1.266	1.100	0.002	0.004	-0.014
H19	-0.668	2.550	0.457	0.001	-0.007	0.004
H20	0.161	3.291	-0.743	-0.001	0.008	-0.008
H21	-1.541	-2.100	2.415	-0.012	1.210	0.814
H22	-1.734	-0.678	3.472	-3.427	2.631	4.613
H23	-0.116	-1.246	2.986	-1.427	0.389	0.260

N#Cc1ccc([C@H]2CC[C@H]2c2ccccc2)cc1

Energy above the relaxed shape: 9.598 eV

atom	x (Å)	y (Å)	z (Å)	Fx (eV/Å)	Fy (eV/Å)	Fz (eV/Å)
N1	2.708	-4.795	2.373	-3.268	8.440	-2.920
C2	2.265	-3.632	1.998	3.720	-9.526	3.260
C3	1.807	-2.348	1.811	-2.986	4.660	-1.838
C4	0.255	-1.996	2.135	5.749	-2.959	-0.597
C5	-0.181	-0.800	1.819	-0.821	-0.822	-0.222
C6	0.760	0.057	1.290	-12.581	6.641	1.031
C7	0.069	1.427	1.087	0.165	3.836	-1.716
C8	0.867	2.715	0.326	-4.060	-5.662	-3.681
C9	-0.574	3.088	-0.374	1.197	0.105	0.120
C10	-1.283	1.707	0.127	5.144	-0.576	-2.274
C11	-1.253	0.536	-1.022	0.019	3.588	4.531
C12	-2.160	-0.430	-0.777	-0.641	-1.544	-4.019
C13	-2.467	-1.346	-1.788	3.859	1.510	1.546
C14	-1.424	-1.413	-2.657	-2.987	-6.751	-6.666
C15	-0.426	-0.590	-2.890	3.121	1.692	-0.135
C16	-0.287	0.413	-1.970	1.187	2.699	-1.259
C17	1.969	0.007	1.263	14.252	-1.155	-5.462
C18	2.582	-1.260	1.128	-17.188	-0.261	6.905
H19	-0.241	-2.830	2.505	-1.198	-1.040	0.755
H20	-1.226	-0.548	1.891	0.022	0.242	0.040
H21	-0.106	2.078	1.935	-0.461	-1.180	1.337
H22	1.536	2.176	-0.362	-0.116	0.788	-0.252
H23	1.378	3.375	0.869	1.683	2.640	2.391
H24	-0.473	3.296	-1.536	-0.510	-0.547	2.432
H25	-0.996	4.006	0.149	0.309	-1.187	-0.820
H26	-2.156	1.886	0.703	-1.028	-0.469	0.017
H27	-2.908	-0.367	-0.148	-3.058	0.940	3.973
H28	-3.154	-2.091	-1.699	-2.009	-1.642	0.064
H29	-1.557	-2.292	-3.627	0.338	2.346	2.972
H30	0.315	-0.641	-3.698	-0.674	-0.425	0.322
H31	0.420	1.241	-2.222	-0.524	-0.752	0.716
H32	2.720	0.682	0.599	-2.297	-0.226	2.124
H33	3.397	-1.488	1.028	15.640	-3.405	-2.676

C=C(C)C=C=CBr

Energy above the relaxed shape: 4.384 eV

atom	x (Å)	y (Å)	z (Å)	Fx (eV/Å)	Fy (eV/Å)	Fz (eV/Å)
C1	-0.580	-1.790	-1.290	-2.058	-9.649	-8.474
C2	-0.468	-0.819	-0.568	6.712	8.431	5.174
C3	-1.180	-0.333	0.576	-6.587	-1.335	-1.212
C4	0.913	-0.013	-0.693	1.323	3.508	2.625
C5	1.291	1.066	0.291	-1.262	-3.710	-3.940
C6	1.633	2.106	1.031	-4.618	-0.076	-10.968
Br7	0.810	3.864	0.638	0.580	-0.706	0.047
H8	0.173	-1.948	-2.289	-2.167	0.224	3.141
H9	-1.532	-2.582	-1.223	2.646	2.258	-0.205
H10	-1.046	-0.499	1.588	1.950	-0.400	1.789
H11	-2.154	-1.076	0.488	1.371	2.067	0.273
H12	-1.559	0.699	0.459	0.284	-0.497	-0.108
H13	1.719	-0.246	-1.486	-1.557	0.286	1.368
H14	1.856	2.053	1.901	3.384	-0.399	10.492

COC[C@H](C#N)C(=O)O

Energy above the relaxed shape: 2.114 eV

atom	x (Å)	y (Å)	z (Å)	Fx (eV/Å)	Fy (eV/Å)	Fz (eV/Å)
C1	0.268	-2.479	-0.087	-0.724	-2.378	-6.922
O2	-0.184	-1.246	-0.613	2.964	0.350	1.317
C3	0.804	-0.324	-0.069	-7.018	1.425	1.031
C4	0.121	1.025	-0.372	1.480	0.502	-0.001
C5	1.017	2.061	0.122	5.189	6.364	-0.627
N6	1.802	3.014	0.206	-4.339	-5.400	-0.045
C7	-1.050	1.211	0.484	-4.776	0.168	0.762
O8	-1.180	0.796	1.612	0.022	0.861	-1.602
O9	-2.114	1.940	-0.262	6.669	-1.477	-1.096
H10	1.307	-2.854	-0.425	-1.400	1.000	0.033
H11	0.257	-2.584	0.883	-0.382	0.106	5.340
H12	-0.505	-3.148	-0.550	1.009	-0.152	0.711
H13	1.709	-0.379	-0.461	3.974	-0.581	-1.782
H14	0.727	-0.378	1.019	0.712	-0.313	-0.015
H15	-0.138	1.231	-1.416	0.262	-0.287	0.206
H16	-2.908	1.945	0.148	-3.642	-0.187	2.688

N#CCCBCCO

Energy above the relaxed shape: 1.036 eV

atom	x (Å)	y (Å)	z (Å)	Fx (eV/Å)	Fy (eV/Å)	Fz (eV/Å)
N1	2.890	-3.146	0.795	-0.335	0.221	0.015
C2	1.977	-2.435	0.720	0.746	-0.851	0.019
C3	0.885	-1.490	0.597	2.160	-0.254	-5.661
C4	1.441	-0.097	0.601	-1.138	2.938	-0.749
B5	0.294	1.083	0.373	0.889	-1.607	1.036
C6	-1.259	0.847	0.404	0.660	-2.072	2.169
C7	-1.705	1.083	-0.927	-3.010	1.415	-4.938
O8	-0.924	0.299	-1.832	0.966	-0.072	-2.016
H9	0.232	-1.671	1.313	-3.110	-0.577	3.319
H10	0.357	-1.729	-0.439	0.957	0.575	2.074
H11	1.848	0.167	1.598	0.201	-0.182	-0.504
H12	2.215	0.132	-0.196	-0.630	-0.688	1.082
H13	0.658	2.187	0.324	0.376	0.708	-0.316
H14	-1.507	-0.212	0.690	0.117	0.897	-0.158
H15	-1.817	1.505	1.054	0.098	0.259	0.390
H16	-2.779	0.776	-1.196	1.070	0.617	1.056
H17	-1.625	2.177	-1.241	-0.005	-1.112	0.608
H18	-1.053	0.522	-2.814	-0.013	-0.216	2.573